Vibrations, computed (gas phase, harmonic):

CCc1cc(F)cc(CSCC(F)F)c1S(N)(=O)=O, C11H14F3NO2S2:

Frequencies (harmonic, cm-1): 28, 31, 44, 63, 70, 89, 100, 132, 152, 191, 205, 207, 232, 235, 261, 283, 289, 310, 321, 362, 384, 393, 429, 440, 456, 514, 536, 542, 561, 571, 580, 632, 641, 646, 686, 731, 771, 801, 805, 832, 880, 893, 893, 914, 924, 1007, 1029, 1042, 1083, 1092, 1095, 1105, 1110, 1149, 1178, 1185, 1204, 1233, 1246, 1268, 1283, 1291, 1318, 1334, 1365, 1389, 1393, 1415, 1424, 1452, 1455, 1465, 1485, 1505, 1507, 1520, 1570, 1631, 1644, 3042, 3066, 3074, 3080, 3112, 3114, 3139, 3142, 3171, 3175, 3203, 3205, 3475, 3611
Zero-point energy: 6.766 eV
Entropy at 298.15 K (vibrations below 60 cm^-1 counted as 60): 595.3 J/(mol K)
Rotational constants (GHz): 0.341, 0.306, 0.240

N#CCC1=CCC[C@@H]1CCl, C8H10ClN:

Frequencies (harmonic, cm-1): 45, 78, 97, 111, 197, 247, 258, 356, 368, 392, 465, 604, 622, 700, 702, 805, 838, 864, 896, 928, 939, 962, 1006, 1031, 1054, 1095, 1164, 1197, 1207, 1230, 1258, 1285, 1291, 1328, 1336, 1338, 1360, 1393, 1470, 1490, 1495, 1508, 1709, 2295, 2995, 3034, 3048, 3063, 3087, 3089, 3112, 3119, 3146, 3191
Zero-point energy: 4.457 eV
Entropy at 298.15 K (vibrations below 60 cm^-1 counted as 60): 415.4 J/(mol K)
Rotational constants (GHz): 1.286, 0.988, 0.694

ON/C(=N/c1cccc2nnoc12)n1ncnn1, C8H6N8O2:

Frequencies (harmonic, cm-1): 36, 46, 68, 94, 135, 157, 189, 220, 255, 274, 290, 321, 374, 420, 446, 470, 523, 550, 574, 587, 613, 636, 666, 677, 682, 712, 729, 754, 809, 856, 901, 916, 922, 976, 986, 1003, 1030, 1060, 1069, 1099, 1140, 1180, 1200, 1231, 1275, 1276, 1289, 1315, 1337, 1368, 1389, 1451, 1456, 1492, 1493, 1537, 1577, 1642, 1658, 1746, 3198, 3211, 3229, 3300, 3566, 3594
Zero-point energy: 4.418 eV
Entropy at 298.15 K (vibrations below 60 cm^-1 counted as 60): 492.0 J/(mol K)
Rotational constants (GHz): 0.660, 0.390, 0.296